Torsional energies of C1=C(c2cccs2)C1 (calculated, gas phase, the rest relaxed at each angle, atoms numbered as in the SMILES, hydrogens last, ±0.1 kcal/mol):

C1-C2-C3-C4 angle (degrees): torsional energy (kcal/mol)
- 0: 0.7
- 15: 0.9
- 30: 1.4
- 45: 2.3
- 60: 3.5
- 75: 4.7
- 90: 5.4
- 105: 4.7
- 120: 3.1
- 135: 1.7
- 150: 0.8
- 165: 0.2
- 180: 0.0
- 195: 0.2
- 210: 0.8
- 225: 1.7
- 240: 3.1
- 255: 4.7
- 270: 5.4
- 285: 4.7
- 300: 3.5
- 315: 2.3
- 330: 1.4
- 345: 0.9